Computed positions (Å) and forces (eV/Å, ±0.009), one bond to hydrogen stretched or pressed. Atoms in the order of the SMILES, hydrogens last

molecule                            bond    relaxed length (Å)  length (Å)  force on H, away from its neighbour (eV/Å)  energy above the relaxed shape (eV)
C/C=C\c1ccco1                       C2–H12  1.09                1.00        3.81                                        0.15
C=C[C@@H](N/C=C/C(N)=O)[Si](C)(C)C  N8–H22  1.00                1.10        -3.43                                       0.19

C/C=C\c1ccco1:

atom  x (Å)  y (Å)  z (Å)  Fx (eV/Å)  Fy (eV/Å)  Fz (eV/Å)
C1    -0.53  1.11   2.18   0.02       0.05       -0.10
C2    -0.48  -0.37  1.95   0.73       2.03       -2.94
C3    -0.20  -1.03  0.82   0.02       0.08       -0.07
C4    0.12   -0.54  -0.49  -0.02      -0.03      0.06
C5    0.38   -1.23  -1.64  0.02       0.01       -0.05
C6    0.65   -0.27  -2.66  0.00       0.01       0.00
C7    0.53   0.94   -2.06  -0.01      -0.02      0.01
O8    0.22   0.80   -0.74  0.01       0.01       -0.03
H9    -0.35  1.68   1.27   0.00       0.01       0.03
H10   -1.51  1.39   2.57   -0.01      0.00       0.01
H11   0.20   1.40   2.93   0.00       0.00       0.00
H12   -0.68  -0.93  2.75   -0.76      -2.14      3.06
H13   -0.22  -2.12  0.87   0.00       0.00       0.01
H14   0.38   -2.30  -1.74  0.00       -0.01      0.01
H15   0.89   -0.44  -3.69  0.00       0.00       0.01
H16   0.64   1.95   -2.40  0.00       0.00       0.00

C=C[C@@H](N/C=C/C(N)=O)[Si](C)(C)C:

atom  x (Å)  y (Å)  z (Å)  Fx (eV/Å)  Fy (eV/Å)  Fz (eV/Å)
C1    -0.27  0.37   -2.50  0.01       -0.01      -0.02
C2    -0.77  0.71   -1.32  -0.02      0.02       0.00
C3    -0.20  0.31   0.01   0.00       -0.02      0.01
N4    0.79   -0.74  -0.05  0.01       0.02       0.00
C5    0.49   -2.05  -0.24  0.02       -0.03      0.01
C6    -0.73  -2.58  -0.44  -0.01      0.00       0.00
C7    -0.84  -4.03  -0.59  -0.03      0.15       -0.04
N8    -2.12  -4.49  -0.82  -2.30      2.06       -0.98
O9    0.10   -4.81  -0.49  -0.05      -0.02      -0.01
Si10  0.52   1.82   0.93   0.00       -0.02      0.02
C11   0.86   1.32   2.70   -0.02      0.02       -0.01
C12   2.10   2.31   0.08   0.04       0.00       0.01
C13   -0.73  3.20   0.87   0.01       0.02       0.01
H14   -0.72  0.71   -3.42  0.01       0.00       0.01
H15   0.60   -0.28  -2.58  -0.01      0.00       0.00
H16   -1.65  1.34   -1.27  0.01       0.00       0.00
H17   -1.02  -0.05  0.64   0.00       0.01       0.00
H18   1.76   -0.50  0.01   -0.01      0.00       0.00
H19   1.33   -2.73  -0.22  -0.01      0.01       0.00
H20   -1.62  -1.96  -0.52  0.02       -0.01      0.01
H21   -2.19  -5.46  -1.09  -0.07      0.01       -0.07
H22   -2.89  -3.80  -1.19  2.42       -2.18      1.09
H23   1.55   0.48   2.75   0.01       -0.02      0.00
H24   -0.06  1.03   3.21   0.00       0.00       0.00
H25   1.30   2.15   3.26   0.00       0.00       0.00
H26   2.51   3.22   0.53   -0.01      -0.02      0.00
H27   2.87   1.54   0.14   -0.02      0.02       0.00
H28   1.92   2.51   -0.98  0.00       0.00       -0.01
H29   -1.69  2.89   1.25   0.00       0.00       0.00
H30   -0.87  3.56   -0.15  -0.01      0.00       -0.01
H31   -0.39  4.05   1.47   0.00       -0.01      -0.01